**Bond strengths of CC1CCN(C(C)C)CC1, computed (isolated molecules, 298.15 K, machine-learned potential, ±0.5 kcal/mol)**

| bond | radicals formed | bond dissociation enthalpy (kcal/mol) |
| --- | --- | --- |
| C-H | [CH2]C1CCN(C(C)C)CC1 + [H] | 102.0 |
| C-H | [CH2]C(C)N1CCC(C)CC1 + [H] | 101.2 |
| C-H | CC1[CH]CN(C(C)C)CC1 + [H] | 100.7 |
| C-H | C[C]1CCN(C(C)C)CC1 + [H] | 97.3 |
| C-H | C[C](C)N1CCC(C)CC1 + [H] | 92.1 |
| C-H | CC1C[CH]N(C(C)C)CC1 + [H] | 91.1 |
| C-C | [CH3] + CC(C)N1CC[CH]CC1 | 89.5 |
| C-C | C[CH]N1CCC(C)CC1 + [CH3] | 80.8 |
| C-N | CC1CC[N]CC1 + C[CH]C | 78.5 |